**Bond dissociation enthalpies, calculated (gas phase, 298.15 K, ±0.02 eV)**

CCc1ccc2cccc(S)c2c1

{"bond": "C-C", "radicals_formed": "methyl radical, [CH3] + [CH2]c1ccc2cccc(S)c2c1", "bond_dissociation_enthalpy_ev": 3.322}
{"bond": "C-C", "radicals_formed": "ethyl radical, [CH2]C + Sc1cccc2cc[c]cc12", "bond_dissociation_enthalpy_ev": 4.445}
{"bond": "C-S", "radicals_formed": "CCc1ccc2ccc[c]c2c1 + sulfanyl radical, [SH]", "bond_dissociation_enthalpy_ev": 3.804}
{"bond": "C-H", "radicals_formed": "[CH2]Cc1ccc2cccc(S)c2c1 + hydrogen atom, [H]", "bond_dissociation_enthalpy_ev": 4.406}
{"bond": "C-H", "radicals_formed": "C[CH]c1ccc2cccc(S)c2c1 + hydrogen atom, [H]", "bond_dissociation_enthalpy_ev": 3.735}
{"bond": "C-H", "radicals_formed": "CCc1[c]cc2cccc(S)c2c1 + hydrogen atom, [H]", "bond_dissociation_enthalpy_ev": 4.885}
{"bond": "C-H", "radicals_formed": "CCc1c[c]c2cccc(S)c2c1 + hydrogen atom, [H]", "bond_dissociation_enthalpy_ev": 4.895}
{"bond": "C-H", "radicals_formed": "CCc1ccc2[c]ccc(S)c2c1 + hydrogen atom, [H]", "bond_dissociation_enthalpy_ev": 4.911}
{"bond": "C-H", "radicals_formed": "CCc1ccc2c[c]cc(S)c2c1 + hydrogen atom, [H]", "bond_dissociation_enthalpy_ev": 4.895}
{"bond": "C-H", "radicals_formed": "CCc1ccc2cc[c]c(S)c2c1 + hydrogen atom, [H]", "bond_dissociation_enthalpy_ev": 4.913}
{"bond": "S-H", "radicals_formed": "CCc1ccc2cccc([S])c2c1 + hydrogen atom, [H]", "bond_dissociation_enthalpy_ev": 3.389}
{"bond": "C-H", "radicals_formed": "CCc1[c]c2c(S)cccc2cc1 + hydrogen atom, [H]", "bond_dissociation_enthalpy_ev": 4.820}

CCc1ccc2cccc([N+](=O)[O-])c2c1

{"bond": "C-C", "radicals_formed": "methyl radical, [CH3] + [CH2]c1ccc2cccc([N+](=O)[O-])c2c1", "bond_dissociation_enthalpy_ev": 3.333}
{"bond": "C-C", "radicals_formed": "ethyl radical, [CH2]C + O=[N+]([O-])c1cccc2cc[c]cc12", "bond_dissociation_enthalpy_ev": 4.474}
{"bond": "C-H", "radicals_formed": "[CH2]Cc1ccc2cccc([N+](=O)[O-])c2c1 + hydrogen atom, [H]", "bond_dissociation_enthalpy_ev": 4.411}
{"bond": "C-H", "radicals_formed": "C[CH]c1ccc2cccc([N+](=O)[O-])c2c1 + hydrogen atom, [H]", "bond_dissociation_enthalpy_ev": 3.737}
{"bond": "C-H", "radicals_formed": "CCc1[c]cc2cccc([N+](=O)[O-])c2c1 + hydrogen atom, [H]", "bond_dissociation_enthalpy_ev": 4.891}
{"bond": "C-H", "radicals_formed": "CCc1c[c]c2cccc([N+](=O)[O-])c2c1 + hydrogen atom, [H]", "bond_dissociation_enthalpy_ev": 4.910}
{"bond": "C-H", "radicals_formed": "CCc1ccc2[c]ccc([N+](=O)[O-])c2c1 + hydrogen atom, [H]", "bond_dissociation_enthalpy_ev": 4.921}
{"bond": "C-H", "radicals_formed": "CCc1ccc2c[c]cc([N+](=O)[O-])c2c1 + hydrogen atom, [H]", "bond_dissociation_enthalpy_ev": 4.934}
{"bond": "C-H", "radicals_formed": "CCc1ccc2cc[c]c([N+](=O)[O-])c2c1 + hydrogen atom, [H]", "bond_dissociation_enthalpy_ev": 4.992}
{"bond": "C-H", "radicals_formed": "CCc1[c]c2c([N+](=O)[O-])cccc2cc1 + hydrogen atom, [H]", "bond_dissociation_enthalpy_ev": 4.867}
{"bond": "C-N", "radicals_formed": "CCc1ccc2ccc[c]c2c1 + O=[N+][O-]", "bond_dissociation_enthalpy_ev": 3.067}

CCc1ccc2ccccc2c1

{"bond": "C-C", "radicals_formed": "methyl radical, [CH3] + [CH2]c1ccc2ccccc2c1", "bond_dissociation_enthalpy_ev": 3.325}
{"bond": "C-C", "radicals_formed": "ethyl radical, [CH2]C + [c]1ccc2ccccc2c1", "bond_dissociation_enthalpy_ev": 4.446}
{"bond": "C-H", "radicals_formed": "[CH2]Cc1ccc2ccccc2c1 + hydrogen atom, [H]", "bond_dissociation_enthalpy_ev": 4.403}
{"bond": "C-H", "radicals_formed": "C[CH]c1ccc2ccccc2c1 + hydrogen atom, [H]", "bond_dissociation_enthalpy_ev": 3.747}
{"bond": "C-H", "radicals_formed": "CCc1[c]cc2ccccc2c1 + hydrogen atom, [H]", "bond_dissociation_enthalpy_ev": 4.878}
{"bond": "C-H", "radicals_formed": "CCc1c[c]c2ccccc2c1 + hydrogen atom, [H]", "bond_dissociation_enthalpy_ev": 4.895}
{"bond": "C-H", "radicals_formed": "CCc1ccc2[c]cccc2c1 + hydrogen atom, [H]", "bond_dissociation_enthalpy_ev": 4.899}
{"bond": "C-H", "radicals_formed": "CCc1ccc2c[c]ccc2c1 + hydrogen atom, [H]", "bond_dissociation_enthalpy_ev": 4.891}
{"bond": "C-H", "radicals_formed": "CCc1ccc2cc[c]cc2c1 + hydrogen atom, [H]", "bond_dissociation_enthalpy_ev": 4.887}
{"bond": "C-H", "radicals_formed": "CCc1ccc2ccc[c]c2c1 + hydrogen atom, [H]", "bond_dissociation_enthalpy_ev": 4.900}
{"bond": "C-H", "radicals_formed": "CCc1[c]c2ccccc2cc1 + hydrogen atom, [H]", "bond_dissociation_enthalpy_ev": 4.901}